## Reaction energies, calculated (isolated molecules, 298.15 K, from a machine-learned potential, ±2 kJ/mol)

reaction	type	ΔH (kJ/mol)
C#N (hydrogen cyanide) + CC1=NCCO1 → N#CC1=NCCO1 + C (methane)	reverse of the exchange of groups with methane	11.4
NC(=O)C1=NCCO1 → N#CC1=NCCO1 + O (water)	reverse of the addition of water to the C≡N bond	99.8
N#CC(O)C(Cl)CF + Cl (hydrogen chloride) → N#CC(O)CCF + ClCl (chlorine)	reverse of the chlorination of a saturated carbon	115.2
N#CC=CCF + O (water) → N#CC(O)CCF	reverse of the loss of water	-32.5
CCCCO (1-butanol) + N#N (nitrogen) → CCCC=[N+]=[N-] + O (water)	reverse of the exchange of diazo nitrogen for water	238.5
C=[N+]=[N-] (diazomethane) + CCCC (butane) → CCCC=[N+]=[N-] + C (methane)	reverse of the exchange of groups with methane	-12.4
COC(=O)CC(Cl)CC=O + Cl (hydrogen chloride) → COC(=O)CCCC=O + ClCl (chlorine)	reverse of the chlorination of a saturated carbon	121.1
COC(=O)CCCC(O)C#N → COC(=O)CCCC=O + C#N (hydrogen cyanide)	reverse of the addition of hydrogen cyanide to the carbonyl group	68.1
C=C(O)CSCCl + Cl (hydrogen chloride) → C=C(O)CSC + ClCl (chlorine)	reverse of the chlorination of a saturated carbon	113.2
CSCC1(O)CC=CCC1 → C=C(O)CSC + C=CC=C (1,3-butadiene)	reverse of the Diels-Alder reaction with 1,3-butadiene	151.9
CC(F)(F)F + CNCBr → FC(F)(F)CNCBr + C (methane)	reverse of the exchange of groups with methane	-0.1
NCNCC(F)(F)F + Br (hydrogen bromide) → FC(F)(F)CNCBr + N (ammonia)	reverse of the exchange of bromine for amino	-26.3
CC#CC1CC1CC → C=CC1CC1C#CC + [H][H] (hydrogen)	reverse of the hydrogenation of the C=C bond	124.9
CC#CC1CC1C(Br)CBr → C=CC1CC1C#CC + BrBr (bromine)	reverse of the addition of bromine to the C=C bond	121.6
NC(=O)C1C=COC1 + O (water) → NC(=O)C1COC(O)C1	reverse of the loss of water	-71.3
CC1COC(O)C1 + NC=O (formamide) → NC(=O)C1COC(O)C1 + C (methane)	reverse of the exchange of groups with methane	-40.7